# Tautomers (calculated, isolated molecules, 298.15 K, machine-learned potential, ±3 kJ/mol)

tautomer A	tautomer B	ΔH (A to B) (kJ/mol)	ΔG (A to B) (kJ/mol)	B at equilibrium (%)
CC(C)C(F)N=C(O)c1ccccc1	CC(C)C(F)NC(=O)c1ccccc1	-43	-44	>99
CC(C)C(N=C(O)c1ccccc1)C(=O)O	CC(C)C(NC(=O)c1ccccc1)C(=O)O	-53	-56	>99
CC(C)C(NC(=O)c1ccccc1)=C(O)O	CC(C)C(NC(=O)c1ccccc1)C(=O)O	-83	-85	>99
CC(C)C(N=C(O)c1ccccc1)=C(O)O	CC(C)C(NC(=O)c1ccccc1)C(=O)O	-146	-144	>99
CC(C)C(NC(=O)c1ccccc1)=C(N)O	CC(C)C(NC(=O)c1ccccc1)C(N)=O	-91	-91	>99
CC(C)C(N=C(O)c1ccccc1)C(N)=O	CC(C)C(NC(=O)c1ccccc1)C(N)=O	-48	-50	>99
CC(C)C(NC(=O)c1ccccc1)C(=N)O	CC(C)C(NC(=O)c1ccccc1)C(N)=O	-52	-54	>99
CC(C)C(N=C(O)c1ccccc1)=C(N)O	CC(C)C(NC(=O)c1ccccc1)C(N)=O	-146	-144	>99
CC(C)C(N=C(O)c1ccccc1)C1CC1	CC(C)C(NC(=O)c1ccccc1)C1CC1	-56	-58	>99
CC(C)C(O)N=C(O)c1ccccc1	CC(C)C(O)NC(=O)c1ccccc1	-51	-51	>99
CC(C)CN=C(O)c1ccccc1	CC(C)CNC(=O)c1ccccc1	-56	-56	>99
CC(C)N=C(O)c1ccccc1	CC(C)NC(=O)c1ccccc1	-59	-60	>99
CC(=CO)NC(=O)c1ccccc1	CC(C=O)NC(=O)c1ccccc1	-19	-22	>99
CC(C=O)N=C(O)c1ccccc1	CC(C=O)NC(=O)c1ccccc1	-56	-59	>99
CC(=CO)N=C(O)c1ccccc1	CC(C=O)NC(=O)c1ccccc1	-71	-71	>99